# Computed bond dissociation enthalpy by substituent (isolated molecules, 298.15 K, ±0.5 kcal/mol)

{"substituent": "tert-butyl", "molecule": "CC(=O)CC#CCC(C)(C)C", "product": "[C]#CCC(C)=O + [CH2]C(C)(C)C", "bond_dissociation_enthalpy_kcal_per_mol": 127.0}
{"substituent": "difluoromethyl", "molecule": "CC(=O)CC#CCC(F)F", "product": "[C]#CCC(C)=O + [CH2]C(F)F", "bond_dissociation_enthalpy_kcal_per_mol": 126.3}
{"substituent": "formyl", "molecule": "CC(=O)CC#CCC=O", "product": "[C]#CCC(C)=O + [CH2]C=O", "bond_dissociation_enthalpy_kcal_per_mol": 116.6}
{"substituent": "methylsulfonyl", "molecule": "CC(=O)CC#CCS(C)(=O)=O", "product": "[C]#CCC(C)=O + [CH2]S(C)(=O)=O", "bond_dissociation_enthalpy_kcal_per_mol": 127.5}
{"substituent": "isopropyl", "molecule": "CC(=O)CC#CCC(C)C", "product": "[C]#CCC(C)=O + [CH2]C(C)C", "bond_dissociation_enthalpy_kcal_per_mol": 126.1}
{"substituent": "4-aminophenyl", "molecule": "CC(=O)CC#CCc1ccc(N)cc1", "product": "[C]#CCC(C)=O + [CH2]c1ccc(N)cc1", "bond_dissociation_enthalpy_kcal_per_mol": 111.8}
{"substituent": "aminomethyl", "molecule": "CC(=O)CC#CCCN", "product": "[C]#CCC(C)=O + [CH2]CN", "bond_dissociation_enthalpy_kcal_per_mol": 126.5}
{"substituent": "methoxycarbonyl", "molecule": "COC(=O)CC#CCC(C)=O", "product": "[CH2]C(=O)OC + [C]#CCC(C)=O", "bond_dissociation_enthalpy_kcal_per_mol": 120.2}

{"substituent": "cyano", "molecule": "CS(=O)(=O)c1coc(C#N)n1", "product": "CS(=O)(=O)c1[c]oc(C#N)n1 + [H]", "bond_dissociation_enthalpy_kcal_per_mol": 124.4}
{"substituent": "formyl", "molecule": "CS(=O)(=O)c1coc(C=O)n1", "product": "CS(=O)(=O)c1[c]oc(C=O)n1 + [H]", "bond_dissociation_enthalpy_kcal_per_mol": 123.7}
{"substituent": "fluoro", "molecule": "CS(=O)(=O)c1coc(F)n1", "product": "CS(=O)(=O)c1[c]oc(F)n1 + [H]", "bond_dissociation_enthalpy_kcal_per_mol": 124.6}
{"substituent": "methoxy", "molecule": "COc1nc(S(C)(=O)=O)co1", "product": "COc1nc(S(C)(=O)=O)[c]o1 + [H]", "bond_dissociation_enthalpy_kcal_per_mol": 124.1}
{"substituent": "acetyl", "molecule": "CC(=O)c1nc(S(C)(=O)=O)co1", "product": "CC(=O)c1nc(S(C)(=O)=O)[c]o1 + [H]", "bond_dissociation_enthalpy_kcal_per_mol": 123.6}
{"substituent": "nitro", "molecule": "CS(=O)(=O)c1coc([N+](=O)[O-])n1", "product": "CS(=O)(=O)c1[c]oc([N+](=O)[O-])n1 + [H]", "bond_dissociation_enthalpy_kcal_per_mol": 124.5}
{"substituent": "methyl", "molecule": "Cc1nc(S(C)(=O)=O)co1", "product": "Cc1nc(S(C)(=O)=O)[c]o1 + [H]", "bond_dissociation_enthalpy_kcal_per_mol": 123.4}
{"substituent": "tert-butyl", "molecule": "CC(C)(C)c1nc(S(C)(=O)=O)co1", "product": "CC(C)(C)c1nc(S(C)(=O)=O)[c]o1 + [H]", "bond_dissociation_enthalpy_kcal_per_mol": 123.1}

{"substituent": "formyl", "molecule": "CC(=O)OCNC(=O)c1cccc(C=O)c1", "product": "CC(=O)OCNC(=O)c1c[c]cc(C=O)c1 + [H]", "bond_dissociation_enthalpy_kcal_per_mol": 113.2}
{"substituent": "nitro", "molecule": "CC(=O)OCNC(=O)c1cccc([N+](=O)[O-])c1", "product": "CC(=O)OCNC(=O)c1c[c]cc([N+](=O)[O-])c1 + [H]", "bond_dissociation_enthalpy_kcal_per_mol": 113.7}
{"substituent": "acetoxy", "molecule": "CC(=O)OCNC(=O)c1cccc(OC(C)=O)c1", "product": "CC(=O)OCNC(=O)c1c[c]cc(OC(C)=O)c1 + [H]", "bond_dissociation_enthalpy_kcal_per_mol": 113.2}
{"substituent": "methylsulfonyl", "molecule": "CC(=O)OCNC(=O)c1cccc(S(C)(=O)=O)c1", "product": "CC(=O)OCNC(=O)c1c[c]cc(S(C)(=O)=O)c1 + [H]", "bond_dissociation_enthalpy_kcal_per_mol": 113.3}
{"substituent": "ethyl", "molecule": "CCc1cccc(C(=O)NCOC(C)=O)c1", "product": "CCc1c[c]cc(C(=O)NCOC(C)=O)c1 + [H]", "bond_dissociation_enthalpy_kcal_per_mol": 112.8}
{"substituent": "aminomethyl", "molecule": "CC(=O)OCNC(=O)c1cccc(CN)c1", "product": "CC(=O)OCNC(=O)c1c[c]cc(CN)c1 + [H]", "bond_dissociation_enthalpy_kcal_per_mol": 112.7}
{"substituent": "bromo", "molecule": "CC(=O)OCNC(=O)c1cccc(Br)c1", "product": "CC(=O)OCNC(=O)c1c[c]cc(Br)c1 + [H]", "bond_dissociation_enthalpy_kcal_per_mol": 113.0}
{"substituent": "cyano", "molecule": "CC(=O)OCNC(=O)c1cccc(C#N)c1", "product": "CC(=O)OCNC(=O)c1c[c]cc(C#N)c1 + [H]", "bond_dissociation_enthalpy_kcal_per_mol": 113.5}